**Conformers, computed (isolated molecules, atoms numbered as in the SMILES, hydrogens last, ±0.1 kcal/mol)**

c1cc(OCC[C@]2(O[C@H]3CCCC[C@@H]4CC[C@@H]43)CCN2)nnn1:

conformer: shape | ΔE (kcal/mol)
1: C2-C3-O4-C5 180°; C3-O4-C5-C6 177°; O4-C5-C6-C7 178°; C5-C6-C7-O8 61°; C6-C7-O8-C9 42° | 0.00
2: C2-C3-O4-C5 -180°; C3-O4-C5-C6 179°; O4-C5-C6-C7 -79°; C5-C6-C7-O8 -174°; C6-C7-O8-C9 -176° | 0.17
3: C2-C3-O4-C5 -179°; C3-O4-C5-C6 178°; O4-C5-C6-C7 -77°; C5-C6-C7-O8 -58°; C6-C7-O8-C9 -69° | 0.86
4: C2-C3-O4-C5 -179°; C3-O4-C5-C6 -174°; O4-C5-C6-C7 97°; C5-C6-C7-O8 -61°; C6-C7-O8-C9 152° | 1.58
5: C2-C3-O4-C5 -179°; C3-O4-C5-C6 -177°; O4-C5-C6-C7 -77°; C5-C6-C7-O8 -171°; C6-C7-O8-C9 -169° | 2.10

c1cc(OCN(Cc2nn[nH]n2)[C@H]2CCNC2)c2cc[nH]c2c1:

1: C2-C3-O4-C5 -97°; C3-O4-C5-N6 177°; O4-C5-N6-C7 76°; C5-N6-C7-C8 -68°; N6-C7-C8-N9 -72° | 0.00
2: C2-C3-O4-C5 -1°; C3-O4-C5-N6 -180°; O4-C5-N6-C7 -69°; C5-N6-C7-C8 -80°; N6-C7-C8-N9 -90° | 0.31
3: C2-C3-O4-C5 108°; C3-O4-C5-N6 -173°; O4-C5-N6-C7 -66°; C5-N6-C7-C8 -74°; N6-C7-C8-N9 87° | 1.25
4: C2-C3-O4-C5 129°; C3-O4-C5-N6 -75°; O4-C5-N6-C7 74°; C5-N6-C7-C8 59°; N6-C7-C8-N9 -152° | 1.57
5: C2-C3-O4-C5 1°; C3-O4-C5-N6 70°; O4-C5-N6-C7 -163°; C5-N6-C7-C8 -72°; N6-C7-C8-N9 -103° | 3.40

c1cc(OCN(c2c[nH]nn2)c2ncon2)c2cccnc2c1:

1: C2-C3-O4-C5 -75°; C3-O4-C5-N6 -70°; O4-C5-N6-C7 88°; C5-N6-C7-C8 -152°; C5-N6-C12-N13 -16° | 0.00
2: C2-C3-O4-C5 16°; C3-O4-C5-N6 74°; O4-C5-N6-C7 -112°; C5-N6-C7-C8 165°; C5-N6-C12-N13 11° | 0.03
3: C2-C3-O4-C5 2°; C3-O4-C5-N6 180°; O4-C5-N6-C7 82°; C5-N6-C7-C8 -166°; C5-N6-C12-N13 -15° | 0.23
4: C2-C3-O4-C5 -86°; C3-O4-C5-N6 170°; O4-C5-N6-C7 -82°; C5-N6-C7-C8 173°; C5-N6-C12-N13 10° | 1.26

c1cc(OCN2CC[C@H]3CCCC[C@H]3C2)cnn1:

1: C2-C3-O4-C5 0°; C3-O4-C5-N6 -180°; O4-C5-N6-C7 -65°; C5 on N6 equatorial; C10 on C9 axial; C13 on C14 equatorial; C8 on C9 equatorial; C15 on C14 axial | 0.00
2: C2-C3-O4-C5 1°; C3-O4-C5-N6 68°; O4-C5-N6-C7 -167°; C5 on N6 equatorial; C10 on C9 equatorial; C13 on C14 axial; C8 on C9 axial; C15 on C14 equatorial | 0.11
3: C2-C3-O4-C5 -178°; C3-O4-C5-N6 67°; O4-C5-N6-C7 -163°; C5 on N6 equatorial; C10 on C9 equatorial; C13 on C14 axial; C8 on C9 axial; C15 on C14 equatorial | 0.40
4: C2-C3-O4-C5 180°; C3-O4-C5-N6 -180°; O4-C5-N6-C7 -65°; C5 on N6 equatorial; C10 on C9 axial; C13 on C14 equatorial; C8 on C9 equatorial; C15 on C14 axial | 0.55
5: C2-C3-O4-C5 -18°; C3-O4-C5-N6 -94°; O4-C5-N6-C7 67°; C5 on N6 equatorial; C10 on C9 equatorial; C13 on C14 axial; C8 on C9 axial; C15 on C14 equatorial | 1.08

c1cc(OCN2CC[C@H]3CCCC[C@@H]3C2)cnn1:

1: C2-C3-O4-C5 179°; C3-O4-C5-N6 69°; O4-C5-N6-C7 -167°; C5 on N6 equatorial; C10 on C9 equatorial; C13 on C14 equatorial; C8 on C9 equatorial; C15 on C14 equatorial | 0.00
2: C2-C3-O4-C5 2°; C3-O4-C5-N6 68°; O4-C5-N6-C7 73°; C5 on N6 axial; C10 on C9 equatorial; C13 on C14 equatorial; C8 on C9 equatorial; C15 on C14 equatorial | 1.91
3: C2-C3-O4-C5 -26°; C3-O4-C5-N6 -113°; O4-C5-N6-C7 -68°; C5 on N6 axial; C10 on C9 equatorial; C13 on C14 equatorial; C8 on C9 equatorial; C15 on C14 equatorial | 1.98
4: C2-C3-O4-C5 -177°; C3-O4-C5-N6 67°; O4-C5-N6-C7 74°; C5 on N6 axial; C10 on C9 equatorial; C13 on C14 equatorial; C8 on C9 equatorial; C15 on C14 equatorial | 2.25
5: C2-C3-O4-C5 -172°; C3-O4-C5-N6 173°; O4-C5-N6-C7 154°; C5 on N6 axial; C10 on C9 equatorial; C13 on C14 equatorial; C8 on C9 equatorial; C15 on C14 equatorial | 4.41

c1cc(OCN2CCCNC2)[nH]n1:

1: C2-C3-O4-C5 -1°; C3-O4-C5-N6 -179°; O4-C5-N6-C7 65°; C5 on N6 equatorial | 0.00
2: C2-C3-O4-C5 0°; C3-O4-C5-N6 180°; O4-C5-N6-C7 -70°; C5 on N6 axial | 0.71
3: C2-C3-O4-C5 -6°; C3-O4-C5-N6 -98°; O4-C5-N6-C7 -61°; C5 on N6 equatorial | 1.08
4: C2-C3-O4-C5 3°; C3-O4-C5-N6 -72°; O4-C5-N6-C7 -73°; C5 on N6 equatorial | 2.06